# Reaction enthalpies from bond strengths, calculated (gas phase, 298.15 K, bond dissociation enthalpies in kcal/mol, from a machine-learned potential, ±0.4 kcal/mol)

SCSCBr + hydrogen, [H][H] → SCS + bromomethane, CBr: ΔH -9.2 kcal/mol
  broken: S-C in SCSCBr 73.9, H-H in hydrogen, [H][H] 104.1
  formed: S-H in SCS 86.6, C-H in bromomethane, CBr 100.6